Relaxed molecules, calculated positions (Å). Atoms in the order of the SMILES, hydrogens last

CC(=O)C[C@H]1COC(=O)[C@H]1N(C)C:

atom x y z
C1 -0.076 1.914 -2.634
C2 0.776 0.928 -1.883
O3 1.218 -0.073 -2.400
C4 1.069 1.264 -0.434
C5 1.431 0.029 0.365
C6 1.649 0.279 1.857
O7 1.239 -0.921 2.531
C8 0.496 -1.712 1.717
O9 -0.003 -2.730 2.102
C10 0.365 -1.072 0.334
N11 -0.990 -0.605 0.056
C12 -1.642 0.027 1.197
C13 -1.827 -1.680 -0.466
H14 0.297 2.929 -2.490
H15 -1.088 1.876 -2.230
H16 -0.093 1.666 -3.690
H17 0.207 1.779 -0.010
H18 1.897 1.981 -0.426
H19 2.339 -0.403 -0.052
H20 1.046 1.105 2.235
H21 2.691 0.457 2.115
H22 0.610 -1.814 -0.419
H23 -2.596 0.437 0.871
H24 -1.036 0.848 1.576
H25 -1.832 -0.673 2.021
H26 -2.799 -1.265 -0.737
H27 -1.367 -2.089 -1.364
H28 -1.979 -2.487 0.257

Bonds of each atom but hydrogen, with their lengths:
C1: C2 1.504, H14 1.091, H15 1.090, H16 1.085
C2: C1 1.504, O3 1.210, C4 1.516
O3: C2 1.210
C4: C2 1.516, C5 1.515, H17 1.090, H18 1.095
C5: C4 1.515, C6 1.528, C10 1.533, H19 1.089
C6: C5 1.528, O7 1.436, H20 1.090, H21 1.088
O7: C6 1.436, C8 1.357
C8: O7 1.357, O9 1.197, C10 1.530
O9: C8 1.197
C10: C5 1.533, C8 1.530, N11 1.460, H22 1.085
N11: C10 1.460, C12 1.458, C13 1.459
C12: N11 1.458, H23 1.088, H24 1.089, H25 1.098
C13: N11 1.459, H26 1.091, H27 1.089, H28 1.094

Angles: C1–C2–O3 122°, C1–C2–C4 116°, O3–C2–C4 121°, C2–C4–C5 112°, C4–C5–C6 115°, C4–C5–C10 114°, C6–C5–C10 104°, C5–C6–O7 106°, C6–O7–C8 111°, O7–C8–O9 122°, O7–C8–C10 110°, O9–C8–C10 128°, C5–C10–C8 103°, C5–C10–N11 115°, C8–C10–N11 113°, C10–N11–C12 114°, C10–N11–C13 111°, C12–N11–C13 110°

C[Si](C)(C)CCc1ccncc1:

atom x y z
C1 1.260 -2.161 0.487
Si2 1.272 -0.716 -0.700
C3 1.720 0.853 0.211
C4 2.538 -1.017 -2.043
C5 -0.410 -0.588 -1.543
C6 -1.653 -0.680 -0.644
C7 -1.712 0.415 0.385
C8 -1.643 0.149 1.748
C9 -1.655 1.205 2.655
N10 -1.731 2.488 2.300
C11 -1.810 2.739 0.989
C12 -1.806 1.755 0.011
H13 2.250 -2.312 0.919
H14 0.564 -1.996 1.311
H15 0.974 -3.085 -0.017
H16 1.696 1.715 -0.458
H17 2.731 0.774 0.614
H18 1.043 1.056 1.040
H19 3.543 -1.094 -1.625
H20 2.544 -0.198 -2.765
H21 2.331 -1.939 -2.587
H22 -0.459 -1.391 -2.286
H23 -0.439 0.345 -2.115
H24 -1.670 -1.644 -0.133
H25 -2.554 -0.633 -1.260
H26 -1.576 -0.869 2.108
H27 -1.600 1.008 3.718
H28 -1.876 3.783 0.711
H29 -1.870 2.035 -1.032

Bonds of each atom but hydrogen, with their lengths:
C1: Si2 1.870, H13 1.091, H14 1.091, H15 1.091
Si2: C1 1.870, C3 1.869, C4 1.870, C5 1.886
C3: Si2 1.869, H16 1.091, H17 1.091, H18 1.089
C4: Si2 1.870, H19 1.091, H20 1.092, H21 1.090
C5: Si2 1.886, C6 1.537, H22 1.095, H23 1.095
C6: C5 1.537, C7 1.504, H24 1.091, H25 1.092
C7: C6 1.504, C8 1.390, C12 1.394
C8: C7 1.390, C9 1.392, H26 1.082
C9: C8 1.392, N10 1.333, H27 1.082
N10: C9 1.333, C11 1.337
C11: N10 1.337, C12 1.387, H28 1.082
C12: C7 1.394, C11 1.387, H29 1.082

Angles: C1–Si2–C3 110°, C1–Si2–C4 110°, C1–Si2–C5 109°, C3–Si2–C4 109°, C3–Si2–C5 112°, C4–Si2–C5 107°, Si2–C5–C6 117°, C5–C6–C7 113°, C6–C7–C8 122°, C6–C7–C12 121°, C8–C7–C12 117°, C7–C8–C9 120°, C8–C9–N10 124°, C9–N10–C11 116°, N10–C11–C12 124°, C7–C12–C11 120°

C[C@H](OO)B(O)O:

atom x y z
C1 -1.363 -0.240 0.407
C2 0.105 0.140 0.269
O3 0.262 1.358 -0.457
O4 -0.382 2.421 0.296
B5 0.950 -0.939 -0.551
O6 1.562 -0.629 -1.717
O7 1.079 -2.220 -0.115
H8 -1.908 0.530 0.947
H9 -1.465 -1.176 0.955
H10 -1.819 -0.369 -0.574
H11 0.543 0.273 1.266
H12 0.391 2.953 0.519
H13 1.419 0.290 -1.953
H14 0.626 -2.394 0.708

Bonds of each atom but hydrogen, with their lengths:
C1: C2 1.523, H8 1.087, H9 1.089, H10 1.089
C2: C1 1.523, O3 1.427, B5 1.597, H11 1.097
O3: C2 1.427, O4 1.453
O4: O3 1.453, H12 0.965
B5: C2 1.597, O6 1.353, O7 1.359
O6: B5 1.353, H13 0.960
O7: B5 1.359, H14 0.955

Angles: C1–C2–O3 111°, C1–C2–B5 113°, O3–C2–B5 105°, C2–O3–O4 108°, C2–B5–O6 122°, C2–B5–O7 121°, O6–B5–O7 117°

CC(C)[C@H](O)C(=O)CC(F)F:

atom x y z
C1 2.069 -1.663 0.795
C2 1.042 -0.547 0.665
C3 1.675 0.813 0.932
C4 0.404 -0.600 -0.732
O5 1.373 -0.439 -1.731
C6 -0.679 0.445 -0.889
O7 -0.604 1.279 -1.766
C8 -1.831 0.425 0.089
C9 -3.085 0.994 -0.518
F10 -4.039 1.106 0.442
F11 -3.560 0.134 -1.457
H12 2.518 -1.656 1.788
H13 1.615 -2.641 0.635
H14 2.861 -1.532 0.059
H15 0.245 -0.724 1.393
H16 0.948 1.625 0.888
H17 2.133 0.830 1.920
H18 2.449 1.015 0.193
H19 -0.086 -1.577 -0.847
H20 1.078 0.304 -2.274
H21 -2.033 -0.584 0.445
H22 -1.550 1.032 0.953
H23 -2.945 1.964 -0.987

Bonds of each atom but hydrogen, with their lengths:
C1: C2 1.522, H12 1.090, H13 1.090, H14 1.089
C2: C1 1.522, C3 1.524, C4 1.537, H15 1.094
C3: C2 1.524, H16 1.091, H17 1.089, H18 1.089
C4: C2 1.537, O5 1.401, C6 1.513, H19 1.099
O5: C4 1.401, H20 0.966
C6: C4 1.513, O7 1.213, C8 1.511
O7: C6 1.213
C8: C6 1.511, C9 1.505, H21 1.089, H22 1.093
C9: C8 1.505, F10 1.358, F11 1.359, H23 1.086
F10: C9 1.358
F11: C9 1.359

Angles: C1–C2–C3 111°, C1–C2–C4 109°, C3–C2–C4 111°, C2–C4–O5 111°, C2–C4–C6 112°, O5–C4–C6 110°, C4–C6–O7 120°, C4–C6–C8 118°, O7–C6–C8 122°, C6–C8–C9 112°, C8–C9–F10 109°, C8–C9–F11 109°, F10–C9–F11 107°

NCO/C=C\C(F)F:

atom x y z
N1 -0.591 -2.516 0.013
C2 -1.403 -1.388 0.312
O3 -0.697 -0.146 0.495
C4 -0.259 0.419 -0.651
C5 0.665 1.378 -0.682
C6 1.335 1.890 0.535
F7 1.099 3.225 0.683
F8 2.690 1.759 0.419
H9 0.107 -2.674 0.725
H10 -0.129 -2.433 -0.881
H11 -2.135 -1.251 -0.485
H12 -1.916 -1.543 1.256
H13 -0.730 0.066 -1.563
H14 0.939 1.824 -1.626
H15 1.023 1.388 1.447

Bonds of each atom but hydrogen, with their lengths:
N1: C2 1.422, H9 1.010, H10 1.010
C2: N1 1.422, O3 1.440, H11 1.091, H12 1.086
O3: C2 1.440, C4 1.351
C4: O3 1.351, C5 1.332, H13 1.085
C5: C4 1.332, C6 1.481, H14 1.079
C6: C5 1.481, F7 1.364, F8 1.366, H15 1.087
F7: C6 1.364
F8: C6 1.366

Angles: N1–C2–O3 116°, C2–O3–C4 114°, O3–C4–C5 123°, C4–C5–C6 123°, C5–C6–F7 110°, C5–C6–F8 110°, F7–C6–F8 106°

C=CCCC(=O)NC[Si](C)(C)C:

atom x y z
C1 -2.090 -1.553 -3.020
C2 -2.021 -0.549 -2.148
C3 -2.073 0.901 -2.518
C4 -0.759 1.618 -2.209
C5 -0.474 1.637 -0.720
O6 -1.332 1.938 0.098
N7 0.792 1.318 -0.364
C8 1.233 1.307 1.027
Si9 1.142 -0.411 1.814
C10 1.998 -1.620 0.675
C11 2.013 -0.342 3.465
C12 -0.646 -0.886 2.034
H13 -2.040 -2.584 -2.700
H14 -2.209 -1.366 -4.080
H15 -1.909 -0.770 -1.091
H16 -2.864 1.395 -1.953
H17 -2.299 1.001 -3.580
H18 0.063 1.155 -2.758
H19 -0.827 2.660 -2.528
H20 1.422 1.006 -1.079
H21 2.249 1.707 1.073
H22 0.587 1.996 1.569
H23 3.039 -1.340 0.502
H24 1.495 -1.671 -0.292
H25 1.994 -2.625 1.100
H26 1.559 0.405 4.117
H27 1.957 -1.304 3.976
H28 3.068 -0.089 3.349
H29 -1.191 -0.800 1.095
H30 -1.135 -0.223 2.749
H31 -0.742 -1.911 2.396

Bonds of each atom but hydrogen, with their lengths:
C1: C2 1.332, H13 1.081, H14 1.083
C2: C1 1.332, C3 1.497, H15 1.086
C3: C2 1.497, C4 1.528, H16 1.090, H17 1.090
C4: C3 1.528, C5 1.516, H18 1.092, H19 1.092
C5: C4 1.516, O6 1.223, N7 1.353
O6: C5 1.223
N7: C5 1.353, C8 1.459, H20 1.003
C8: N7 1.459, Si9 1.892, H21 1.093, H22 1.089
Si9: C8 1.892, C10 1.869, C11 1.868, C12 1.863
C10: Si9 1.869, H23 1.092, H24 1.091, H25 1.091
C11: Si9 1.868, H26 1.091, H27 1.091, H28 1.091
C12: Si9 1.863, H29 1.089, H30 1.091, H31 1.091

Angles: C1–C2–C3 125°, C2–C3–C4 112°, C3–C4–C5 111°, C4–C5–O6 122°, C4–C5–N7 116°, O6–C5–N7 123°, C5–N7–C8 122°, N7–C8–Si9 113°, C8–Si9–C10 108°, C8–Si9–C11 108°, C8–Si9–C12 109°, C10–Si9–C11 110°, C10–Si9–C12 110°, C11–Si9–C12 111°

CC(=O)OCC(=S)OC[SiH3]:

atom x y z
C1 0.993 -1.379 3.748
C2 0.306 -1.330 2.421
O3 0.287 -2.206 1.599
O4 -0.309 -0.134 2.244
C5 -0.870 0.058 0.964
C6 0.155 0.459 -0.075
S7 1.733 0.713 0.191
O8 -0.485 0.581 -1.238
C9 0.282 0.969 -2.395
Si10 -0.901 1.034 -3.860
H11 0.337 -1.005 4.530
H12 1.866 -0.729 3.703
H13 1.303 -2.396 3.957
H14 -1.373 -0.842 0.618
H15 -1.593 0.865 1.063
H16 1.087 0.247 -2.546
H17 0.757 1.932 -2.204
H18 -1.479 -0.300 -4.096
H19 -0.123 1.460 -5.038
H20 -1.976 2.004 -3.590

Bonds of each atom but hydrogen, with their lengths:
C1: C2 1.495, H11 1.087, H12 1.089, H13 1.084
C2: C1 1.495, O3 1.201, O4 1.356
O3: C2 1.201
O4: C2 1.356, C5 1.411
C5: O4 1.411, C6 1.514, H14 1.088, H15 1.088
C6: C5 1.514, S7 1.620, O8 1.333
S7: C6 1.620
O8: C6 1.333, C9 1.441
C9: O8 1.441, Si10 1.884, H16 1.092, H17 1.091
Si10: C9 1.884, H18 1.473, H19 1.475, H20 1.473

Angles: C1–C2–O3 126°, C1–C2–O4 111°, O3–C2–O4 123°, C2–O4–C5 115°, O4–C5–C6 113°, C5–C6–S7 126°, C5–C6–O8 107°, S7–C6–O8 127°, C6–O8–C9 118°, O8–C9–Si10 107°

CP(C)CSSCC(=O)O:

atom x y z
C1 -1.850 0.653 -0.009
P2 -0.854 -0.570 0.921
C3 -1.903 -0.761 2.417
C4 0.407 0.568 1.650
S5 1.542 1.292 0.433
S6 2.693 -0.266 -0.159
C7 1.770 -1.029 -1.535
C8 1.438 -0.027 -2.600
O9 0.350 0.460 -2.763
O10 2.506 0.288 -3.355
H11 -1.286 0.987 -0.878
H12 -2.122 1.510 0.610
H13 -2.759 0.168 -0.363
H14 -2.805 -1.314 2.156
H15 -2.191 0.204 2.838
H16 -1.367 -1.334 3.173
H17 0.992 0.044 2.405
H18 -0.075 1.432 2.119
H19 2.450 -1.786 -1.924
H20 0.857 -1.480 -1.160
H21 2.208 0.963 -3.978

Bonds of each atom but hydrogen, with their lengths:
C1: P2 1.831, H11 1.088, H12 1.092, H13 1.089
P2: C1 1.831, C3 1.837, C4 1.848
C3: P2 1.837, H14 1.090, H15 1.092, H16 1.090
C4: P2 1.848, S5 1.815, H17 1.089, H18 1.095
S5: C4 1.815, S6 2.025
S6: S5 2.025, C7 1.824
C7: S6 1.824, C8 1.499, H19 1.089, H20 1.085
C8: C7 1.499, O9 1.203, O10 1.345
O9: C8 1.203
O10: C8 1.345, H21 0.966

Angles: C1–P2–C3 100°, C1–P2–C4 99°, C3–P2–C4 98°, P2–C4–S5 114°, C4–S5–S6 104°, S5–S6–C7 105°, S6–C7–C8 112°, C7–C8–O9 125°, C7–C8–O10 112°, O9–C8–O10 123°